## Conformers (calculated, gas phase, atoms numbered as in the SMILES, hydrogens last, machine-learned potential, ±0.004 eV)

### CC(=O)NC(=S)C[S@](C)=O

| conformer | shape | energy above the lowest (eV) |
| --- | --- | --- |
| 1 | C1-C2-N4-C5 -14°; C2-N4-C5-S6 -7°; N4-C5-C7-S8 56°; C5-C7-S8-C9 51°; hydrogen bond N4-H···O10 1.94 Å | 0.000 |
| 2 | C1-C2-N4-C5 -158°; C2-N4-C5-S6 -176°; N4-C5-C7-S8 72°; C5-C7-S8-C9 69° | 0.006 |
| 3 | C1-C2-N4-C5 173°; C2-N4-C5-S6 -3°; N4-C5-C7-S8 55°; C5-C7-S8-C9 52°; hydrogen bond N4-H···O10 1.90 Å | 0.046 |
| 4 | C1-C2-N4-C5 6°; C2-N4-C5-S6 4°; N4-C5-C7-S8 -59°; C5-C7-S8-C9 178°; hydrogen bond N4-H···O10 2.02 Å | 0.076 |

### C=C[C@H]1[C@H](C(=O)O[C@]2(C(N)=O)[C@H](Cl)[C@H]2C(F)F)[N@]1C(F)(F)F

| conformer | shape | energy above the lowest (eV) |
| --- | --- | --- |
| 1 | C1-C2-C3-C4 -79°; C3-C4-C5-O6 -165°; C4-C5-O7-C8 167°; C5-O7-C8-C9 73°; O7-C8-C9-N10 17° | 0.000 |
| 2 | C1-C2-C3-C4 -79°; C3-C4-C5-O6 11°; C4-C5-O7-C8 -174°; C5-O7-C8-C9 -89°; O7-C8-C9-N10 -1° | 0.031 |
| 3 | C1-C2-C3-C4 -80°; C3-C4-C5-O6 -9°; C4-C5-O7-C8 -175°; C5-O7-C8-C9 -88°; O7-C8-C9-N10 4° | 0.031 |
| 4 | C1-C2-C3-C4 36°; C3-C4-C5-O6 11°; C4-C5-O7-C8 -174°; C5-O7-C8-C9 -88°; O7-C8-C9-N10 -1° | 0.091 |
| 5 | C1-C2-C3-C4 34°; C3-C4-C5-O6 -9°; C4-C5-O7-C8 -174°; C5-O7-C8-C9 -88°; O7-C8-C9-N10 4° | 0.093 |

### C=C[C@H]1[C@H](C(=O)O[C@]2(C(N)=O)[C@H](Cl)[C@H]2C(F)F)[N@@]1C(F)(F)F

| conformer | shape | energy above the lowest (eV) |
| --- | --- | --- |
| 1 | C1-C2-C3-C4 151°; C3-C4-C5-O6 -31°; C4-C5-O7-C8 173°; C5-O7-C8-C9 74°; O7-C8-C9-N10 17° | 0.000 |
| 2 | C1-C2-C3-C4 153°; C3-C4-C5-O6 18°; C4-C5-O7-C8 169°; C5-O7-C8-C9 -85°; O7-C8-C9-N10 3° | 0.031 |
| 3 | C1-C2-C3-C4 151°; C3-C4-C5-O6 -30°; C4-C5-O7-C8 -171°; C5-O7-C8-C9 -81°; O7-C8-C9-N10 26°; hydrogen bond N10-H···O6 2.14 Å | 0.041 |
| 4 | C1-C2-C3-C4 38°; C3-C4-C5-O6 21°; C4-C5-O7-C8 167°; C5-O7-C8-C9 -84°; O7-C8-C9-N10 3° | 0.100 |

### C=C[C@H]1[C@H](C(=O)O[C@@]2(C(N)=O)[C@H](Cl)[C@H]2C(F)F)[N@@]1C(F)(F)F

| conformer | shape | energy above the lowest (eV) |
| --- | --- | --- |
| 1 | C1-C2-C3-C4 37°; C3-C4-C5-O6 158°; C4-C5-O7-C8 -161°; C5-O7-C8-C9 77°; O7-C8-C9-N10 16° | 0.000 |
| 2 | C1-C2-C3-C4 150°; C3-C4-C5-O6 -30°; C4-C5-O7-C8 -174°; C5-O7-C8-C9 -86°; O7-C8-C9-N10 52°; hydrogen bond N10-H···O6 2.06 Å | 0.034 |
| 3 | C1-C2-C3-C4 36°; C3-C4-C5-O6 -37°; C4-C5-O7-C8 -180°; C5-O7-C8-C9 81°; O7-C8-C9-N10 20° | 0.102 |
| 4 | C1-C2-C3-C4 41°; C3-C4-C5-O6 150°; C4-C5-O7-C8 -175°; C5-O7-C8-C9 -85°; O7-C8-C9-N10 49°; hydrogen bond N10-H···O6 2.04 Å | 0.155 |

### C#CCNCC=C

| conformer | shape | energy above the lowest (eV) |
| --- | --- | --- |
| 1 | C2-C3-N4-C5 -60°; C3-N4-C5-C6 -71°; N4-C5-C6-C7 121° | 0.000 |
| 2 | C2-C3-N4-C5 -61°; C3-N4-C5-C6 -179°; N4-C5-C6-C7 -122° | 0.009 |
| 3 | C2-C3-N4-C5 -63°; C3-N4-C5-C6 -80°; N4-C5-C6-C7 -12° | 0.036 |
| 4 | C2-C3-N4-C5 174°; C3-N4-C5-C6 73°; N4-C5-C6-C7 -126° | 0.063 |
| 5 | C2-C3-N4-C5 -174°; C3-N4-C5-C6 180°; N4-C5-C6-C7 -124° | 0.065 |